Computed geometry and vibrations of CO[C@]1(C=O)Oc2cc(C(C)=O)ccc2[C@]1(F)[C@@H](N)S, C13H14FNO4S (isolated molecules, Å, at the energy minimum)

Frequencies (harmonic, cm-1): 37, 44, 56, 82, 94, 96, 118, 153, 156, 170, 178, 186, 215, 221, 264, 268, 276, 298, 320, 334, 349, 362, 364, 398, 399, 424, 458, 480, 527, 551, 606, 616, 647, 676, 710, 720, 758, 770, 788, 864, 869, 878, 885, 908, 939, 968, 984, 999, 1008, 1037, 1047, 1068, 1080, 1090, 1138, 1167, 1183, 1192, 1207, 1213, 1236, 1243, 1264, 1293, 1305, 1315, 1353, 1396, 1401, 1417, 1456, 1479, 1479, 1488, 1504, 1520, 1524, 1630, 1660, 1665, 1750, 1792, 2703, 3014, 3046, 3060, 3118, 3130, 3144, 3167, 3168, 3214, 3217, 3234, 3504, 3593
Zero-point energy: 6.966 eV
Entropy at 298.15 K (vibrations below 60 cm^-1 counted as 60): 600.2 J/(mol K)
Rotational constants (GHz): 0.620, 0.198, 0.167

34
CO[C@]1(C=O)Oc2cc(C(C)=O)ccc2[C@]1(F)[C@@H](N)S C13H14FNO4S
O 2.054 1.181 0.688
H -5.376 1.526 -2.217
C -1.623 0.592 -1.147
H 3.902 -0.123 1.596
H 1.491 -2.673 3.248
H 3.100 2.587 -0.441
N 1.202 -2.503 2.294
C -0.379 0.178 -0.712
O 4.129 0.461 -0.991
S 3.624 -1.398 1.898
C -1.310 -1.390 0.850
H 2.843 -0.670 -2.062
H 1.518 -3.284 1.733
C 1.276 -1.027 0.401
C 3.049 -0.023 -1.200
O -5.085 -0.124 -0.387
C 2.253 2.524 0.237
O 0.805 0.669 -1.200
H -1.714 1.349 -1.910
C -4.313 1.381 -2.051
C -2.735 -0.010 -0.551
C -2.575 -0.985 0.439
H 2.457 3.101 1.132
H 1.474 -0.448 2.437
C -4.130 0.372 -0.946
H -3.842 1.032 -2.970
H -3.464 -1.419 0.872
C -0.204 -0.793 0.260
C 1.834 0.245 -0.301
F 1.622 -2.132 -0.385
H -1.177 -2.149 1.605
C 1.793 -1.276 1.811
H 1.354 2.898 -0.246
H -3.851 2.331 -1.784